## Isomers (computed, gas phase, 298.15 K)

### C5H2F4O (±0.5 kcal/mol)

{"isomer": "Fc1ccc(C(F)(F)F)o1", "relative_enthalpy_kcal_per_mol": 0.0}
{"isomer": "Fc1cocc1C(F)(F)F", "relative_enthalpy_kcal_per_mol": 3.6}

### C6H10O4 (±0.2 kcal/mol)

{"isomer": "CC(=O)O[C@H](O)/C=C/CO", "relative_enthalpy_kcal_per_mol": 0.0}
{"isomer": "CC(=O)O[C@H](O)/C=C\\CO", "relative_enthalpy_kcal_per_mol": 1.3}

### C9H12N2O2 (±0.2 kcal/mol)

{"isomer": "COC/C(=N\\O)c1ccc(N)cc1", "relative_enthalpy_kcal_per_mol": 0.0}
{"isomer": "COC/C(=N/O)c1ccc(N)cc1", "relative_enthalpy_kcal_per_mol": 0.7}

### C6H10O7S (±0.2 kcal/mol)

{"isomer": "CC(=O)O[C@H]1CO[C@H](OS(=O)(=O)O)C1", "relative_enthalpy_kcal_per_mol": 0.0}
{"isomer": "CC(=O)O[C@H]1CO[C@@H](OS(=O)(=O)O)C1", "relative_enthalpy_kcal_per_mol": 0.1}

### C8H11FN4O (±0.2 kcal/mol)

{"isomer": "C[C@H](/C=N/O)[C@](C)(F)c1ccnnn1", "relative_enthalpy_kcal_per_mol": 0.0}
{"isomer": "C[C@H](/C=N\\O)[C@](C)(F)c1ccnnn1", "relative_enthalpy_kcal_per_mol": 0.4}
{"isomer": "C[C@H](/C=N/O)[C@@](C)(F)c1ccnnn1", "relative_enthalpy_kcal_per_mol": 0.6}
{"isomer": "C[C@H](/C=N\\O)[C@@](C)(F)c1ccnnn1", "relative_enthalpy_kcal_per_mol": 0.7}

### C9H6F3NOS (±0.7 kcal/mol)

{"isomer": "COc1nc2cc(C(F)(F)F)ccc2s1", "relative_enthalpy_kcal_per_mol": 0.0}
{"isomer": "FC(F)(F)Oc1ccc(-c2cccs2)[nH]1", "relative_enthalpy_kcal_per_mol": 14.0}